Conformers of O/N=C/c1cncc2ncnc(B(O)O)c12, computed (isolated molecules, atoms numbered as in the SMILES, hydrogens last, machine-learned potential, ±0.4 kJ/mol):

conformer	shape	relative energy (kJ/mol)
1	H17-O1-N2-C3 -179°; N2-C3-C4-C5 34°; N11-C12-B13-O14 15°; C12-B13-O14-H22 -3°; C12-B13-O15-H23 175°; hydrogen bond O14-H···N11 2.12 Å	0.0
2	H17-O1-N2-C3 -1°; N2-C3-C4-C5 159°; N11-C12-B13-O14 -44°; C12-B13-O14-H22 -2°; C12-B13-O15-H23 -172°	15.8